**Electron affinities of radicals (calculated, isolated molecules, 298.15 K, ±0.5 kcal/mol)**

radical: anion | electron affinity (kcal/mol)
- COC(C)[NH]: COC(C)[NH-] | 29.8
- COCC([NH])CC(C)=O: COCC([NH-])CC(C)=O | 30.7
- COCC(N)[CH]C(C)=O: COCC(N)[CH-]C(C)=O | 44.2
- [CH2]C(=O)CC(N)COC: [CH2-]C(=O)CC(N)COC | 47.6
- COCC([NH])CC1CC1: COCC([NH-])CC1CC1 | 23.2
- COCC([NH])CCCl: COCC([NH-])CCCl | 30.2
- COCC([NH])CCO: COCC([NH-])CCO | 35.8
- COCC(N)CC[O]: COCC(N)CC[O-] | 46.8
- COCC([NH])CP(C)C: COCC([NH-])CP(C)C | 27.0